**Heats of reaction (computed, isolated molecules, 298.15 K, ±0.7 kcal/mol)**

reaction: type | heat of reaction (kcal/mol)
- CC(C)(C)N1CCC(O)C1 + chlorine, ClCl ⇌ CC(C)(C)N1CCC(O)(Cl)C1 + hydrogen chloride, Cl: chlorination of a saturated carbon | -33.0